Computed conformers (gas phase, atoms numbered as in the SMILES, hydrogens last, ±0.1 kcal/mol):

O=C(Nc1ccccn1)[C@@H]1CC[C@@H](F)CC[C@@H](O)C1:

conformer: shape | relative energy (kcal/mol)
- 1: O1-C2-N3-C4 1°; C2-N3-C4-C5 -2°; O1-C2-C10-C11 10°; C16-C17-O18-H36 -50°; hydrogen bond N3-H···O18 2.25 Å | 0.00
- 2: O1-C2-N3-C4 4°; C2-N3-C4-C5 -5°; O1-C2-C10-C11 31°; C16-C17-O18-H36 -157° | 1.26
- 3: O1-C2-N3-C4 -1°; C2-N3-C4-C5 0°; O1-C2-C10-C11 105°; C16-C17-O18-H36 -176°; hydrogen bond O18-H···O1 2.11 Å | 1.47
- 4: O1-C2-N3-C4 1°; C2-N3-C4-C5 0°; O1-C2-C10-C11 53°; C16-C17-O18-H36 37° | 2.27
- 5: O1-C2-N3-C4 -175°; C2-N3-C4-C5 165°; O1-C2-C10-C11 27°; C16-C17-O18-H36 138°; hydrogen bond O18-H···N9 2.00 Å | 3.17

O=C(Nc1ccccn1)[C@@H]1CC[C@H](F)CC[C@H](O)C1:

- 1: O1-C2-N3-C4 2°; C2-N3-C4-C5 -1°; O1-C2-C10-C11 58°; C16-C17-O18-H36 51° | 0.00
- 2: O1-C2-N3-C4 4°; C2-N3-C4-C5 -4°; O1-C2-C10-C11 26°; C16-C17-O18-H36 53° | 0.00
- 3: O1-C2-N3-C4 0°; C2-N3-C4-C5 1°; O1-C2-C10-C11 -159°; C16-C17-O18-H36 -175° | 0.68
- 4: O1-C2-N3-C4 5°; C2-N3-C4-C5 -4°; O1-C2-C10-C11 34°; C16-C17-O18-H36 -176° | 1.44
- 5: O1-C2-N3-C4 0°; C2-N3-C4-C5 0°; O1-C2-C10-C11 -114°; C16-C17-O18-H36 -58° | 1.48

O=C(Nc1ccccn1)[C@@H]1CC[C@@H]2CCC[C@@H]2C1:

- 1: O1-C2-N3-C4 -2°; C2-N3-C4-C5 3°; O1-C2-C10-C11 65°; C2 on C10 equatorial; C14 on C13 axial; C16 on C17 equatorial | 0.00
- 2: O1-C2-N3-C4 0°; C2-N3-C4-C5 -1°; O1-C2-C10-C11 51°; C2 on C10 equatorial; C14 on C13 axial; C16 on C17 equatorial | 0.01
- 3: O1-C2-N3-C4 -1°; C2-N3-C4-C5 1°; O1-C2-C10-C11 -157°; C2 on C10 equatorial; C14 on C13 axial; C16 on C17 equatorial | 0.98
- 4: O1-C2-N3-C4 2°; C2-N3-C4-C5 -2°; O1-C2-C10-C11 25° | 2.74
- 5: O1-C2-N3-C4 3°; C2-N3-C4-C5 -1°; O1-C2-C10-C11 38° | 2.83

O=C(Nc1ccccn1)[C@@H]1CC[C@@H]2CCC[C@H]2C1:

- 1: O1-C2-N3-C4 0°; C2-N3-C4-C5 4°; O1-C2-C10-C11 8°; C2 on C10 axial; C14 on C13 equatorial; C16 on C17 equatorial | 0.00
- 2: O1-C2-N3-C4 -170°; C2-N3-C4-C5 175°; O1-C2-C10-C11 17°; C2 on C10 axial; C14 on C13 equatorial; C16 on C17 equatorial | 4.56
- 3: O1-C2-N3-C4 -1°; C2-N3-C4-C5 0°; O1-C2-C10-C11 78° | 4.66
- 4: O1-C2-N3-C4 -3°; C2-N3-C4-C5 2°; O1-C2-C10-C11 81° | 4.66
- 5: O1-C2-N3-C4 168°; C2-N3-C4-C5 -175°; O1-C2-C10-C11 109°; C2 on C10 axial; C14 on C13 equatorial; C16 on C17 equatorial | 4.89

O=C(Nc1ccccn1)[C@@H]1CC[C@H]2CCC[C@H]2C1:

- 1: O1-C2-N3-C4 3°; C2-N3-C4-C5 -2°; O1-C2-C10-C11 45°; C2 on C10 equatorial; C14 on C13 equatorial; C16 on C17 axial | 0.00
- 2: O1-C2-N3-C4 -1°; C2-N3-C4-C5 -1°; O1-C2-C10-C11 -167°; C2 on C10 equatorial; C14 on C13 equatorial; C16 on C17 axial | 0.77
- 3: O1-C2-N3-C4 -1°; C2-N3-C4-C5 2°; O1-C2-C10-C11 -148°; C2 on C10 equatorial; C14 on C13 equatorial; C16 on C17 axial | 0.90
- 4: O1-C2-N3-C4 0°; C2-N3-C4-C5 1°; O1-C2-C10-C11 -128°; C2 on C10 equatorial; C14 on C13 equatorial; C16 on C17 axial | 1.04
- 5: O1-C2-N3-C4 -2°; C2-N3-C4-C5 0°; O1-C2-C10-C11 105° | 2.88

O=C(Nc1ccccn1)[C@@H]1CC[C@@H]2CNCN[C@H]2C1:

- 1: O1-C2-N3-C4 -169°; C2-N3-C4-C5 178°; O1-C2-C10-C11 15°; C2 on C10 axial; C14 on C13 equatorial; N17 on C18 equatorial; C12 on C13 equatorial; C19 on C18 equatorial | 0.00
- 2: O1-C2-N3-C4 0°; C2-N3-C4-C5 -4°; O1-C2-C10-C11 68° | 0.56
- 3: O1-C2-N3-C4 3°; C2-N3-C4-C5 -5°; O1-C2-C10-C11 21° | 0.87
- 4: O1-C2-N3-C4 -1°; C2-N3-C4-C5 2°; O1-C2-C10-C11 -150° | 1.42
- 5: O1-C2-N3-C4 0°; C2-N3-C4-C5 -2°; O1-C2-C10-C11 120° | 1.47